Bond dissociation enthalpies (computed, isolated molecules, 298.15 K, ±1.9 kJ/mol)

**N#CCOCC(N)=O**

bond	radicals formed	bond dissociation enthalpy (kJ/mol)
N-H	N#CCOCC([NH])=O + [H] (hydrogen atom)	477
C-C	[C]#N + [CH2]OCC(N)=O	473
C-N	N#CCOC[C]=O + [NH2] (amino radical)	419
C-H	N#CCO[CH]C(N)=O + [H] (hydrogen atom)	383
C-H	N#C[CH]OCC(N)=O + [H] (hydrogen atom)	370
C-C	[CH2]OCC#N + N[C]=O	356
C-O	N#CC[O] + [CH2]C(N)=O	352
C-O	[CH2]C#N + NC(=O)C[O]	308

**C=CC(N)SC#N**

bond	radicals formed	bond dissociation enthalpy (kJ/mol)
C-H	[CH]=CC(N)SC#N + [H] (hydrogen atom)	469
C-H	C=[C]C(N)SC#N + [H] (hydrogen atom)	456
C-S	C=CC(N)[S] + [C]#N	436
N-H	C=CC([NH])SC#N + [H] (hydrogen atom)	435
C-C	[CH]=C (vinyl radical) + N#CS[CH]N	392
C-H	C=C[C](N)SC#N + [H] (hydrogen atom)	335
C-N	C=C[CH]SC#N + [NH2] (amino radical)	311
C-S	C=C[CH]N + N#C[S]	220

**C=CC(S)OC=CO**

bond	radicals formed	bond dissociation enthalpy (kJ/mol)
C-H	C=CC(S)OC=[C]O + [H] (hydrogen atom)	475
C-H	[CH]=CC(S)OC=CO + [H] (hydrogen atom)	470
C-H	C=CC(S)O[C]=CO + [H] (hydrogen atom)	465
C-H	C=[C]C(S)OC=CO + [H] (hydrogen atom)	464
C-O	[CH]=COC(S)C=C + [OH] (hydroxyl radical)	456
C-O	C=CC([O])S + [CH]=CO	407
C-C	[CH]=C (vinyl radical) + OC=CO[CH]S	402
S-H	C=CC([S])OC=CO + [H] (hydrogen atom)	368
C-H	C=C[C](S)OC=CO + [H] (hydrogen atom)	345
O-H	C=CC(S)OC=C[O] + [H] (hydrogen atom)	327
C-S	C=C[CH]OC=CO + [SH] (sulfanyl radical)	243
C-O	C=C[CH]S + [O]C=CO	148